## Conformers (calculated, gas phase, atoms numbered as in the SMILES, hydrogens last, ±0.4 kJ/mol)

### CNc1cc(Cl)c(NC(=O)C/N=N/c2ccccc2)[nH]1

conformer: shape, ΔE (kJ/mol)
1: C1-N2-C3-C4 3°; C5-C7-N8-C9 175°; C7-N8-C9-O10 2°; N8-C9-C11-N12 -10°; C9-C11-N12-N13 -144°; hydrogen bond N20-H···O10 2.07 Å, 0.0
2: C1-N2-C3-C4 3°; C5-C7-N8-C9 175°; C7-N8-C9-O10 1°; N8-C9-C11-N12 9°; C9-C11-N12-N13 141°; hydrogen bond N20-H···O10 2.07 Å, 0.1
3: C1-N2-C3-C4 2°; C5-C7-N8-C9 176°; C7-N8-C9-O10 2°; N8-C9-C11-N12 12°; C9-C11-N12-N13 136°; hydrogen bond N20-H···O10 2.07 Å, 0.2
4: C1-N2-C3-C4 2°; C5-C7-N8-C9 180°; C7-N8-C9-O10 -2°; N8-C9-C11-N12 -51°; C9-C11-N12-N13 73°; hydrogen bond N8-H···N13 2.09 Å; hydrogen bond N20-H···O10 2.07 Å, 6.3
5: C1-N2-C3-C4 5°; C5-C7-N8-C9 -177°; C7-N8-C9-O10 -3°; N8-C9-C11-N12 -48°; C9-C11-N12-N13 68°; hydrogen bond N8-H···N13 2.05 Å; hydrogen bond N20-H···O10 2.07 Å, 6.4

### C#C[C@H](O)/C=C/c1ccccc1

1: C2-C3-O4-H15 -63°; C2-C3-C5-C6 1°; C5-C6-C7-C8 9°, 0.0
2: C2-C3-O4-H15 -51°; C2-C3-C5-C6 132°; C5-C6-C7-C8 15°, 2.7
3: C2-C3-O4-H15 40°; C2-C3-C5-C6 -119°; C5-C6-C7-C8 169°, 3.6

### CN(C)CC=C=Cc1ccco1

1: C1-N2-C4-C5 -169°; N2-C4-C5-C6 -125°; C6-C7-C8-C9 -179°, 0.0
2: C1-N2-C4-C5 -68°; N2-C4-C5-C6 122°; C6-C7-C8-C9 -3°, 0.8
3: C1-N2-C4-C5 170°; N2-C4-C5-C6 126°; C6-C7-C8-C9 1°, 1.5
4: C1-N2-C4-C5 -63°; N2-C4-C5-C6 -107°; C6-C7-C8-C9 179°, 1.6

### O=[N+]([O-])/C=C/c1cccc(-c2ccc(Cl)cc2)c1

1: O1-N2-C4-C5 0°; C4-C5-C6-C7 0°; C9-C10-C11-C12 -142°, 0.0
2: O1-N2-C4-C5 -180°; C4-C5-C6-C7 -176°; C9-C10-C11-C12 -140°, 0.1

### O=[N+]([O-])/C=C\c1cccc(-c2ccc(Cl)cc2)c1

1: O1-N2-C4-C5 34°; C4-C5-C6-C7 -150°; C9-C10-C11-C12 -39°, 0.0
2: O1-N2-C4-C5 30°; C4-C5-C6-C7 36°; C9-C10-C11-C12 40°, 2.9
3: O1-N2-C4-C5 -32°; C4-C5-C6-C7 -39°; C9-C10-C11-C12 -141°, 3.5

### O=C(Cc1cn[nH]c1)n1cnnn1

1: O1-C2-C3-C4 -100°; C2-C3-C4-C5 85°; O1-C2-N9-C10 6°, 0.0
2: O1-C2-C3-C4 101°; C2-C3-C4-C5 -80°; O1-C2-N9-C10 -6°, 0.1
3: O1-C2-C3-C4 -97°; C2-C3-C4-C5 -96°; O1-C2-N9-C10 5°, 2.8
4: O1-C2-C3-C4 97°; C2-C3-C4-C5 90°; O1-C2-N9-C10 -5°, 2.8
5: O1-C2-C3-C4 3°; C2-C3-C4-C5 -69°; O1-C2-N9-C10 0°, 6.4